Computed bond dissociation enthalpies (gas phase, 298.15 K, machine-learned potential, ±2 kJ/mol):

O=C(O)c1nonc1F

| bond | radicals formed | bond dissociation enthalpy (kJ/mol) |
| --- | --- | --- |
| C-O | O=[C]c1nonc1F + [OH] | 460 |
| C-C | O=[C]O + Fc1[c]non1 | 450 |
| C-F | O=C(O)c1[c]non1 + [F] | 529 |
| O-H | [O]C(=O)c1nonc1F + [H] | 472 |

O=C(O)c1cc(Cc2ccccc2)n[nH]1

| bond | radicals formed | bond dissociation enthalpy (kJ/mol) |
| --- | --- | --- |
| C-O | O=[C]c1cc(Cc2ccccc2)n[nH]1 + [OH] | 463 |
| C-C | O=[C]O + [c]1cc(Cc2ccccc2)n[nH]1 | 476 |
| C-C | O=C(O)c1c[c]n[nH]1 + [CH2]c1ccccc1 | 408 |
| C-C | [CH2]c1cc(C(=O)O)[nH]n1 + [c]1ccccc1 | 390 |
| O-H | [O]C(=O)c1cc(Cc2ccccc2)n[nH]1 + [H] | 468 |
| C-H | O=C(O)c1[c]c(Cc2ccccc2)n[nH]1 + [H] | 508 |
| C-H | O=C(O)c1cc([CH]c2ccccc2)n[nH]1 + [H] | 344 |
| C-H | O=C(O)c1cc(Cc2[c]cccc2)n[nH]1 + [H] | 471 |
| C-H | O=C(O)c1cc(Cc2c[c]ccc2)n[nH]1 + [H] | 471 |
| C-H | O=C(O)c1cc(Cc2cc[c]cc2)n[nH]1 + [H] | 472 |
| N-H | O=C(O)C1=CC(Cc2ccccc2)=N[N]1 + [H] | 460 |

C=CCC(=N)OC[Si](C)(C)C

| bond | radicals formed | bond dissociation enthalpy (kJ/mol) |
| --- | --- | --- |
| C-C | [CH]=C + [CH2]C(=N)OC[Si](C)(C)C | 397 |
| C-C | [CH2]C=C + C[Si](C)(C)CO[C]=N | 333 |
| C-O | C=CC[C]=N + C[Si](C)(C)C[O] | 376 |
| C-O | C=CCC(=N)[O] + [CH2][Si](C)(C)C | 316 |
| C-Si | [CH2]OC(=N)CC=C + C[Si](C)C | 362 |
| C-Si | C=CCC(=N)OC[Si](C)C + [CH3] | 390 |
| C-H | [CH]=CCC(=N)OC[Si](C)(C)C + [H] | 468 |
| C-H | C=[C]CC(=N)OC[Si](C)(C)C + [H] | 454 |
| C-H | C=C[CH]C(=N)OC[Si](C)(C)C + [H] | 358 |
| N-H | C=CCC(=[N])OC[Si](C)(C)C + [H] | 413 |
| C-H | C=CCC(=N)O[CH][Si](C)(C)C + [H] | 390 |
| C-H | [CH2][Si](C)(C)COC(=N)CC=C + [H] | 423 |

CC1CC([N+](=O)[O-])OC1=O

| bond | radicals formed | bond dissociation enthalpy (kJ/mol) |
| --- | --- | --- |
| C-C | [CH3] + O=C1[CH]CC([N+](=O)[O-])O1 | 362 |
| C-H | [CH2]C1CC([N+](=O)[O-])OC1=O + [H] | 430 |
| C-H | C[C]1CC([N+](=O)[O-])OC1=O + [H] | 382 |
| C-H | CC1[CH]C([N+](=O)[O-])OC1=O + [H] | 420 |
| C-H | CC1C[C]([N+](=O)[O-])OC1=O + [H] | 403 |
| C-N | CC1C[CH]OC1=O + O=[N+][O-] | 247 |

CC(C)CC(=O)c1c[nH]nn1

| bond | radicals formed | bond dissociation enthalpy (kJ/mol) |
| --- | --- | --- |
| C-C | [CH3] + C[CH]CC(=O)c1c[nH]nn1 | 369 |
| C-C | C[CH]C + [CH2]C(=O)c1c[nH]nn1 | 342 |
| C-C | [CH2]C(C)C + O=[C]c1c[nH]nn1 | 370 |
| C-C | CC(C)C[C]=O + [c]1c[nH]nn1 | 445 |
| C-H | [CH2]C(C)CC(=O)c1c[nH]nn1 + [H] | 426 |
| C-H | C[C](C)CC(=O)c1c[nH]nn1 + [H] | 404 |
| C-H | CC(C)[CH]C(=O)c1c[nH]nn1 + [H] | 381 |
| C-H | CC(C)CC(=O)c1[c][nH]nn1 + [H] | 513 |
| N-H | CC(C)CC(=O)C1=C[N]N=N1 + [H] | 459 |

N#Cc1csc(CN)n1

| bond | radicals formed | bond dissociation enthalpy (kJ/mol) |
| --- | --- | --- |
| C-C | [C]#N + NCc1n[c]cs1 | 557 |
| C-C | N#Cc1cs[c]n1 + [CH2]N | 410 |
| C-N | [CH2]c1nc(C#N)cs1 + [NH2] | 307 |
| C-H | N#Cc1[c]sc(CN)n1 + [H] | 495 |
| C-H | N#Cc1csc([CH]N)n1 + [H] | 318 |
| N-H | N#Cc1csc(C[NH])n1 + [H] | 416 |

OCCn1ccnn1

| bond | radicals formed | bond dissociation enthalpy (kJ/mol) |
| --- | --- | --- |
| C-O | [OH] + [CH2]Cn1ccnn1 | 404 |
| C-C | [CH2]O + [CH2]n1ccnn1 | 351 |
| C-N | [CH2]CO + C1=CN=N[N]1 | 411 |
| O-H | [O]CCn1ccnn1 + [H] | 448 |
| C-H | O[CH]Cn1ccnn1 + [H] | 396 |
| C-H | OC[CH]n1ccnn1 + [H] | 397 |
| C-H | OCCn1[c]cnn1 + [H] | 507 |
| C-H | OCCn1c[c]nn1 + [H] | 501 |

C[Si](C)(C)CC(=O)CC(O)CCl

| bond | radicals formed | bond dissociation enthalpy (kJ/mol) |
| --- | --- | --- |
| C-Si | [CH3] + C[Si](C)CC(=O)CC(O)CCl | 393 |
| C-Si | C[Si](C)C + [CH2]C(=O)CC(O)CCl | 373 |
| C-C | [CH2][Si](C)(C)C + O=[C]CC(O)CCl | 367 |
| C-C | C[Si](C)(C)C[C]=O + [CH2]C(O)CCl | 361 |
| C-C | [CH2]C(=O)C[Si](C)(C)C + O[CH]CCl | 348 |
| C-O | C[Si](C)(C)CC(=O)C[CH]CCl + [OH] | 406 |
| C-C | C[Si](C)(C)CC(=O)C[CH]O + [CH2]Cl | 362 |
| C-Cl | [CH2]C(O)CC(=O)C[Si](C)(C)C + [Cl] | 364 |
| C-H | [CH2][Si](C)(C)CC(=O)CC(O)CCl + [H] | 424 |
| C-H | C[Si](C)(C)[CH]C(=O)CC(O)CCl + [H] | 401 |
| C-H | C[Si](C)(C)CC(=O)[CH]C(O)CCl + [H] | 397 |
| C-H | C[Si](C)(C)CC(=O)C[C](O)CCl + [H] | 392 |
| O-H | C[Si](C)(C)CC(=O)CC([O])CCl + [H] | 455 |
| C-H | C[Si](C)(C)CC(=O)CC(O)[CH]Cl + [H] | 415 |